Enthalpies of homolysis of C=C(C)C(C)C#N (computed, isolated molecules, 298.15 K, machine-learned potential, ±0.4 kcal/mol)

bond	radicals formed	enthalpy of homolysis (kcal/mol)
C-H	[CH]=C(C)C(C)C#N + [H] (hydrogen atom)	112.3
C-C	C=C(C)[CH]C + [C]#N	106.0
C-H	[CH2]C(C#N)C(=C)C + [H] (hydrogen atom)	102.8
C-C	C=[C]C(C)C#N + [CH3] (methyl radical)	100.9
C-C	C=[C]C + C[CH]C#N	89.2
C-H	[CH2]C(=C)C(C)C#N + [H] (hydrogen atom)	88.7
C-H	C=C(C)[C](C)C#N + [H] (hydrogen atom)	79.7
C-C	C=C(C)[CH]C#N + [CH3] (methyl radical)	70.3